**Reaction thermochemistry, calculated (gas phase, 298.15 K, ±3 kJ/mol)**

reaction: type | ΔH (kJ/mol)
CCOc1cccc(SC)c1 + O[N+](=O)[O-] -> CCOc1ccc([N+](=O)[O-])c(SC)c1 + O: nitration of the aromatic ring with nitric acid | -107.6
CCOc1cccc(SC)c1 + O[N+](=O)[O-] -> CCOc1cc(SC)cc([N+](=O)[O-])c1 + O: nitration of the aromatic ring with nitric acid | -129.2
CCOc1cccc(SC)c1 + ClCl -> CCOc1cc(Cl)cc(SC)c1 + Cl: chlorination of the aromatic ring | -123.5
CCOc1cccc(SC)c1 + ClCl -> CSc1cccc(OC(C)Cl)c1 + Cl: chlorination of a saturated carbon | -135.6
CCOc1cccc(SC)c1 + ClCl -> CCOc1ccc(Cl)c(SC)c1 + Cl: chlorination of the aromatic ring | -114.3
CCOc1cccc(SC)c1 + ClCl -> CCOc1cccc(SCCl)c1 + Cl: chlorination of a saturated carbon | -111.8
CCOc1cccc(SC)c1 + C -> CC + COc1cccc(SC)c1: exchange of groups with methane | 25.1
CCOc1cccc(SC)c1 + OO -> CCOc1cccc(S(C)=O)c1 + O: oxidation of the sulfur atom with hydrogen peroxide | -215.0
CN(C)c1cccc(S(=O)(=O)NCCO)c1 + ClCl -> CN(C)c1ccc(Cl)c(S(=O)(=O)NCCO)c1 + Cl: chlorination of the aromatic ring | -108.3
CN(C)c1cccc(S(=O)(=O)NCCO)c1 + ClCl -> CN(C)c1cccc(S(=O)(=O)NCCO)c1Cl + Cl: chlorination of the aromatic ring | -95.5
CN(C)c1cccc(S(=O)(=O)NCCO)c1 + C -> CCO + CNS(=O)(=O)c1cccc(N(C)C)c1: exchange of groups with methane | 26.9
CN(C)c1cccc(S(=O)(=O)NCCO)c1 + C -> CCNS(=O)(=O)c1cccc(N(C)C)c1 + CO: exchange of groups with methane | 31.6
CN(C)c1cccc(S(=O)(=O)NCCO)c1 + O[N+](=O)[O-] -> CN(C)c1cccc(S(=O)(=O)NCCO)c1[N+](=O)[O-] + O: nitration of the aromatic ring with nitric acid | -87.2
CN(C)c1cccc(S(=O)(=O)NCCO)c1 -> C=CNS(=O)(=O)c1cccc(N(C)C)c1 + O: loss of water | 34.7
CN(C)c1cccc(S(=O)(=O)NCCO)c1 + ClCl -> CN(C)c1cccc(S(=O)(=O)NCC(O)Cl)c1 + Cl: chlorination of a saturated carbon | -142.9
CN(C)c1cccc(S(=O)(=O)NCCO)c1 + O[N+](=O)[O-] -> CN(C)c1ccc([N+](=O)[O-])c(S(=O)(=O)NCCO)c1 + O: nitration of the aromatic ring with nitric acid | -109.2
OCc1cc(-c2ccccc2)on1 + ClCl -> OCc1cc(-c2cccc(Cl)c2)on1 + Cl: chlorination of the aromatic ring | -119.9
OCc1cc(-c2ccccc2)on1 -> O=Cc1cc(-c2ccccc2)on1 + [H][H]: loss of hydrogen from the alcohol | 72.5
OCc1cc(-c2ccccc2)on1 + O[N+](=O)[O-] -> O=[N+]([O-])c1ccc(-c2cc(CO)no2)cc1 + O: nitration of the aromatic ring with nitric acid | -124.0
OCc1cc(-c2ccccc2)on1 + O[N+](=O)[O-] -> O=[N+]([O-])c1cccc(-c2cc(CO)no2)c1 + O: nitration of the aromatic ring with nitric acid | -123.6
OCc1cc(-c2ccccc2)on1 + ClCl -> OC(Cl)c1cc(-c2ccccc2)on1 + Cl: chlorination of a saturated carbon | -133.7
OCc1cc(-c2ccccc2)on1 + ClCl -> OCc1cc(-c2ccc(Cl)cc2)on1 + Cl: chlorination of the aromatic ring | -120.7
COc1c[nH]c(F)n1 + O[N+](=O)[O-] -> COc1nc(F)[nH]c1[N+](=O)[O-] + O: nitration of the aromatic ring with nitric acid | -119.7
COc1c[nH]c(F)n1 + ClCl -> Fc1nc(OCCl)c[nH]1 + Cl: chlorination of a saturated carbon | -128.4
COc1c[nH]c(F)n1 + ClCl -> COc1nc(F)[nH]c1Cl + Cl: chlorination of the aromatic ring | -102.7